**Enthalpies of isomers of C6H11NO4 (computed, gas phase, 298.15 K, ±2 kJ/mol)**

isomer,ΔH relative to the lowest isomer listed (kJ/mol)
CCCNC(=O)OCC(=O)O,0
COC(=O)CNCOC(C)=O,81
N=C(CCC(=O)O)OCCO,88
CC(=O)OCOC(=N)CCO,106
COCOC(=N)CCC(=O)O,115
COC(=O)CC(=N)OCCO,130
COCCC(=N)OCC(=O)O,137
COCC(=N)OCOC(C)=O,163